Electron affinities of radicals (calculated, isolated molecules, 298.15 K, ±0.019 eV):

radical,anion,electron affinity (eV)
C[N]c1cc[nH]c1,C[N-]c1cc[nH]c1,0.800
CNC1=C[N]C=C1,CNc1cc[n-]c1,1.592